# Reaction enthalpies from bond strengths, computed (gas phase, 298.15 K, bond dissociation enthalpies in kJ/mol, machine-learned potential, ±1.8 kJ/mol)

NN=C[N+](=O)[O-] + water (O) -> hydroxylamine (NO) + N=C[N+](=O)[O-]
Broken: N-N in NN=C[N+](=O)[O-] 307.9, O-H in water (O) 496.4
Formed: N-O in hydroxylamine (NO) 265.9, N-H in N=C[N+](=O)[O-] 419.2
ΔH = 804.3 - 685.1 = 119.2 kJ/mol

NN=Cc1ccccc1 + bromine (BrBr) -> NN=CBr + bromobenzene (Brc1ccccc1)
Broken: C-C in NN=Cc1ccccc1 456.3, Br-Br in bromine (BrBr) 192.5
Formed: C-Br in NN=CBr 320.3, C-Br in bromobenzene (Brc1ccccc1) 343.3
ΔH = 648.8 - 663.6 = -14.8 kJ/mol

C#CC=NO + water (O) -> hydroxyacetylene (C#CO) + C=NO
Broken: C-C in C#CC=NO 545.8, O-H in water (O) 496.4
Formed: C-O in hydroxyacetylene (C#CO) 512.3, C-H in C=NO 440.4
ΔH = 1042.2 - 952.7 = 89.5 kJ/mol